Bond lengths and angles of C=C[C@H]1NCC[C@]1(C(C)=O)C(=O)Nc1nc(C(=O)O)no1, calculated (gas phase, atoms numbered as in the SMILES, hydrogens last):

bond,length (Å)
C1=C2,1.332
C2-C3,1.494
C3-N4,1.451
N4-C5,1.459
C5-C6,1.536
C6-C7,1.550
C7-C8,1.529
C8-C9,1.502
C8=O10,1.214
C7-C11,1.521
C11=O12,1.206
C11-N13,1.405
N13-C14,1.354
C14:N15,1.296
N15:C16,1.368
C16-C17,1.487
C17=O18,1.200
C17-O19,1.335
C16:N20,1.304
N20:O21,1.404
C7-C3,1.591
O21:C14,1.340

angle,value (degrees)
C1-C2-C3,124.7
C2-C3-N4,114.7
C2-C3-C7,114.9
N4-C3-C7,106.9
C3-N4-C5,103.8
N4-C5-C6,106.3
C5-C6-C7,104.6
C6-C7-C8,115.9
C6-C7-C11,112.5
C6-C7-C3,102.6
C8-C7-C11,107.6
C8-C7-C3,108.7
C11-C7-C3,109.1
C7-C8-C9,119.0